**Bond dissociation enthalpies, computed (gas phase, 298.15 K, some bonds left out, ±2 kJ/mol)**

**COP(=O)(C[SiH3])OC**

bond	radicals formed	bond dissociation enthalpy (kJ/mol)
C-O	[CH3] + COP([O])(=O)C[SiH3]	375
C-Si	[CH2]P(=O)(OC)OC + [SiH3]	375
C-P	CO[P](=O)OC + [CH2][SiH3]	386
Si-H	COP(=O)(C[SiH2])OC + [H]	388
C-H	[CH2]OP(=O)(C[SiH3])OC + [H]	413
C-H	COP(=O)([CH][SiH3])OC + [H]	419
O-P	C[O] + CO[P](=O)C[SiH3]	456

**CCc1ccncc1Br**

bond	radicals formed	bond dissociation enthalpy (kJ/mol)
C-C	[CH3] + [CH2]c1ccncc1Br	331
C-Br	CCc1[c]cncc1 + [Br]	345
C-H	C[CH]c1ccncc1Br + [H]	370
C-H	[CH2]Cc1ccncc1Br + [H]	428
C-C	[CH2]C + Brc1[c]ccnc1	437
C-H	CCc1c[c]ncc1Br + [H]	452
C-H	CCc1ccn[c]c1Br + [H]	453
C-H	CCc1[c]cncc1Br + [H]	472

**CS(=O)(=O)NC(=S)NC(=O)O**

bond	radicals formed	bond dissociation enthalpy (kJ/mol)
N-S	C[S](=O)=O + [NH]C(=S)NC(=O)O	264
C-S	[CH3] + O=C(O)NC(=S)N[S](=O)=O	322
C-N	CS(=O)(=O)NC([NH])=S + O=[C]O	379
N-H	CS(=O)(=O)[N]C(=S)NC(=O)O + [H]	381
C-N	CS([NH])(=O)=O + O=C(O)N[C]=S	385
C-N	CS(=O)(=O)N[C]=S + [NH]C(=O)O	410
N-H	CS(=O)(=O)NC(=S)[N]C(=O)O + [H]	412
O-H	CS(=O)(=O)NC(=S)NC([O])=O + [H]	412
C-H	[CH2]S(=O)(=O)NC(=S)NC(=O)O + [H]	432
C-O	CS(=O)(=O)NC(=S)N[C]=O + [OH]	467

**CCCNS(=O)(=O)c1cccc(CO)c1**

bond	radicals formed	bond dissociation enthalpy (kJ/mol)
N-S	CCC[NH] + O=[S](=O)c1cccc(CO)c1	311
C-O	[CH2]c1cccc(S(=O)(=O)NCCC)c1 + [OH]	343
C-H	CCCNS(=O)(=O)c1cccc([CH]O)c1 + [H]	345
C-S	CCCN[S](=O)=O + OCc1c[c]ccc1	355
C-C	[CH2]C + [CH2]NS(=O)(=O)c1cccc(CO)c1	356
C-N	[CH2]CC + [NH]S(=O)(=O)c1cccc(CO)c1	376
C-C	[CH3] + [CH2]CNS(=O)(=O)c1cccc(CO)c1	377
C-H	CC[CH]NS(=O)(=O)c1cccc(CO)c1 + [H]	396
C-H	C[CH]CNS(=O)(=O)c1cccc(CO)c1 + [H]	415
C-C	CCCNS(=O)(=O)c1c[c]ccc1 + [CH2]O	416
C-H	[CH2]CCNS(=O)(=O)c1cccc(CO)c1 + [H]	422
N-H	CCC[N]S(=O)(=O)c1cccc(CO)c1 + [H]	428
O-H	CCCNS(=O)(=O)c1cccc(C[O])c1 + [H]	440
C-H	CCCNS(=O)(=O)c1cc[c]c(CO)c1 + [H]	472
C-H	CCCNS(=O)(=O)c1c[c]cc(CO)c1 + [H]	473
C-H	CCCNS(=O)(=O)c1[c]c(CO)ccc1 + [H]	478
C-H	CCCNS(=O)(=O)c1[c]ccc(CO)c1 + [H]	479

**CC(=O)NCOC(=O)CCO**

bond	radicals formed	bond dissociation enthalpy (kJ/mol)
C-C	[CH2]C(=O)OCNC(C)=O + [CH2]O	356
C-O	[CH2]NC(C)=O + [O]C(=O)CCO	369
C-C	[CH3] + O=[C]NCOC(=O)CCO	374
C-H	CC(=O)NCOC(=O)C[CH]O + [H]	397
C-O	[CH2]CC(=O)OCNC(C)=O + [OH]	402
C-H	CC(=O)NCOC(=O)[CH]CO + [H]	402
C-C	CC(=O)NCO[C]=O + [CH2]CO	404
C-N	C[C]=O + [NH]COC(=O)CCO	411
C-H	[CH2]C(=O)NCOC(=O)CCO + [H]	412
C-N	CC([NH])=O + [CH2]OC(=O)CCO	414
C-H	CC(=O)N[CH]OC(=O)CCO + [H]	415
C-O	CC(=O)NC[O] + O=[C]CCO	427
O-H	CC(=O)NCOC(=O)CC[O] + [H]	450
N-H	CC(=O)[N]COC(=O)CCO + [H]	467

**CC(=O)CC(=O)Nc1cccc(NC(C)=O)c1**

bond	radicals formed	bond dissociation enthalpy (kJ/mol)
C-C	C[C]=O + [CH2]C(=O)Nc1cccc(NC(C)=O)c1	338
C-C	[CH2]C(C)=O + CC(=O)Nc1cccc(N[C]=O)c1	348
C-N	CC(=O)CC(=O)Nc1cccc([NH])c1 + C[C]=O	350
C-N	CC(=O)C[C]=O + CC(=O)Nc1cccc([NH])c1	365
C-C	CC(=O)CC(=O)Nc1cccc(N[C]=O)c1 + [CH3]	367
C-H	CC(=O)[CH]C(=O)Nc1cccc(NC(C)=O)c1 + [H]	378
C-H	[CH2]C(=O)CC(=O)Nc1cccc(NC(C)=O)c1 + [H]	402
N-H	CC(=O)CC(=O)Nc1cccc([N]C(C)=O)c1 + [H]	406
C-H	[CH2]C(=O)Nc1cccc(NC(=O)CC(C)=O)c1 + [H]	409
N-H	CC(=O)CC(=O)[N]c1cccc(NC(C)=O)c1 + [H]	411
C-N	CC(=O)CC(=O)Nc1c[c]ccc1 + CC([NH])=O	462
C-H	CC(=O)CC(=O)Nc1c[c]cc(NC(C)=O)c1 + [H]	472
C-H	CC(=O)CC(=O)Nc1[c]c(NC(C)=O)ccc1 + [H]	474
C-N	CC(=O)CC([NH])=O + CC(=O)Nc1c[c]ccc1	475
C-H	CC(=O)CC(=O)Nc1cc[c]c(NC(C)=O)c1 + [H]	477
C-H	CC(=O)CC(=O)Nc1[c]ccc(NC(C)=O)c1 + [H]	478

**CC(C)C(N)C(=O)NCC(N)=O**

bond	radicals formed	bond dissociation enthalpy (kJ/mol)
C-C	C[CH]C + N[CH]C(=O)NCC(N)=O	317
C-C	[CH2]NC(=O)C(N)C(C)C + N[C]=O	344
C-N	CC(C)[CH]C(=O)NCC(N)=O + [NH2]	346
C-C	CC(C)[CH]N + NC(=O)CN[C]=O	355
C-H	CC(C)[C](N)C(=O)NCC(N)=O + [H]	358
C-H	CC(C)C(N)C(=O)N[CH]C(N)=O + [H]	365
C-C	[CH3] + C[CH]C(N)C(=O)NCC(N)=O	372
C-H	C[C](C)C(N)C(=O)NCC(N)=O + [H]	402
C-N	CC(C)C(N)C([NH])=O + [CH2]C(N)=O	404
C-N	CC(C)C(N)[C]=O + [NH]CC(N)=O	410
N-H	CC(C)C([NH])C(=O)NCC(N)=O + [H]	419
C-H	[CH2]C(C)C(N)C(=O)NCC(N)=O + [H]	422
C-N	CC(C)C(N)C(=O)NC[C]=O + [NH2]	423
N-H	CC(C)C(N)C(=O)[N]CC(N)=O + [H]	465
N-H	CC(C)C(N)C(=O)NCC([NH])=O + [H]	481

**CC(C)CNC(=O)CCc1ccccc1**

bond	radicals formed	bond dissociation enthalpy (kJ/mol)
C-C	[CH2]C(=O)NCC(C)C + [CH2]c1ccccc1	322
C-C	C[CH]C + [CH2]NC(=O)CCc1ccccc1	351
C-H	CC(C)CNC(=O)C[CH]c1ccccc1 + [H]	377
C-C	[CH3] + C[CH]CNC(=O)CCc1ccccc1	378
C-C	CC(C)CN[C]=O + [CH2]Cc1ccccc1	380
C-H	CC(C)[CH]NC(=O)CCc1ccccc1 + [H]	395
C-H	CC(C)CNC(=O)[CH]Cc1ccccc1 + [H]	405
C-H	C[C](C)CNC(=O)CCc1ccccc1 + [H]	410
C-N	[CH2]C(C)C + [NH]C(=O)CCc1ccccc1	414
C-N	CC(C)C[NH] + O=[C]CCc1ccccc1	414
C-H	[CH2]C(C)CNC(=O)CCc1ccccc1 + [H]	426
C-C	[CH2]CC(=O)NCC(C)C + [c]1ccccc1	443
N-H	CC(C)C[N]C(=O)CCc1ccccc1 + [H]	454
C-H	CC(C)CNC(=O)CCc1c[c]ccc1 + [H]	470
C-H	CC(C)CNC(=O)CCc1cc[c]cc1 + [H]	472
C-H	CC(C)CNC(=O)CCc1[c]cccc1 + [H]	475